Geometry, calculated (gas phase, Å, at the energy minimum):

21
C8H9NO3
C -1.17 -0.76 -0.28
H -0.20 2.48 -0.16
C 3.02 1.16 1.15
H -0.27 -2.32 0.89
C -0.83 1.62 -0.30
H -3.17 -1.31 -0.82
O 1.73 -0.87 0.17
C -0.76 -2.20 -0.08
N -2.98 0.74 -0.88
C -2.15 1.76 -0.70
C -2.48 -0.48 -0.67
H 3.15 0.41 1.92
H 3.61 0.90 0.28
H 3.30 2.14 1.53
O 0.06 -2.69 -1.11
H -2.56 2.75 -0.88
H -1.66 -2.81 -0.08
C 1.10 0.16 0.30
H 0.92 -2.28 -0.98
O 1.64 1.27 0.80
C -0.32 0.34 -0.09

Structure: COC(=O)c1ccncc1CO

30
C14H13NO2
H 2.81 1.78 2.32
H 0.12 -0.36 -3.56
C -2.39 1.93 -1.93
H 2.04 -1.89 -3.90
C 0.21 -0.29 1.63
C -1.30 -0.02 -1.29
C -0.53 1.68 2.83
C 0.49 -0.96 -2.74
H -2.22 2.74 -2.62
C -0.10 -0.89 -1.49
C 1.57 -1.82 -2.94
C -0.81 0.46 2.21
O -2.20 -0.26 -0.52
N 2.08 -2.58 -1.97
C 0.42 -1.67 -0.45
C -0.08 -1.62 0.97
C 1.52 0.20 1.68
H 0.41 -2.42 1.53
H -1.34 2.25 3.27
H 2.32 -0.37 1.22
C 0.77 2.16 2.87
H 0.99 3.10 3.34
H -2.46 2.29 -0.91
C 1.80 1.42 2.29
H -3.31 1.40 -2.18
O -1.26 1.06 -2.08
H -1.83 0.10 2.16
H 1.94 -3.10 0.01
C 1.51 -2.49 -0.76
H -1.15 -1.81 1.00

Structure: COC(=O)c1ccncc1Cc1ccccc1

25
C9H12N2O2
H 1.95 3.30 1.22
H 1.41 -2.38 -0.21
O 1.56 2.16 -1.06
N -2.72 -0.37 -1.78
H 2.99 1.87 1.10
C -1.08 1.36 -1.84
H 1.85 -1.60 1.32
H -0.85 -3.17 0.60
C 1.31 -1.47 0.39
C -2.26 0.77 -2.28
H 1.78 -0.66 -0.17
C -0.79 -0.48 -0.31
C -0.35 0.75 -0.82
C 2.06 2.26 1.50
O 0.95 1.49 1.00
C 0.83 1.53 -0.33
H -1.73 -2.02 1.64
H 2.02 2.14 2.58
N -0.08 -1.17 0.67
H -0.74 2.29 -2.25
C -2.00 -0.98 -0.84
H -0.14 -2.63 2.13
C -0.74 -2.31 1.28
H -2.85 1.23 -3.06
H -2.40 -1.91 -0.48

Structure: COC(=O)c1ccncc1N(C)C

18
C8H6N2O2
H 0.89 -0.74 -3.45
H -0.83 -0.35 -3.73
O 1.88 0.62 -1.42
N 1.11 0.84 2.63
H 0.38 0.95 -3.53
H 2.19 1.26 0.93
H -1.82 -0.83 2.73
O -0.22 -0.07 -1.83
C 0.41 0.21 0.41
C -0.00 0.26 3.10
C 0.08 -0.05 -3.23
H -0.14 0.29 4.18
C -1.73 -1.06 0.12
C 1.29 0.80 1.32
N -2.58 -1.64 -0.42
C -0.94 -0.37 2.30
C -0.74 -0.39 0.92
C 0.79 0.27 -1.03

Structure: COC(=O)c1cnccc1C#N

22
C9H9NO3
O 1.88 -0.08 -1.63
N 0.89 2.60 1.25
H 2.37 -2.01 -2.23
C 2.26 -1.01 -2.65
C -1.90 -0.58 0.38
H -0.69 -2.24 0.99
C 1.18 1.68 0.33
O -2.87 -0.32 -0.30
H -2.14 1.44 2.13
H 3.21 -0.65 -3.02
C -1.72 -1.88 1.09
O 0.04 -1.34 -1.31
C 0.34 0.62 0.00
H -2.41 -2.61 0.70
C -0.89 0.51 0.66
H 2.13 1.79 -0.17
H 1.52 -1.03 -3.44
C -1.20 1.47 1.61
H -1.92 -1.72 2.16
C -0.29 2.49 1.87
C 0.72 -0.37 -1.03
H -0.52 3.25 2.61

Structure: COC(=O)c1cnccc1C(C)=O

21
C8H8N2O3
H 1.51 3.54 -0.15
O -2.88 -1.71 0.41
C 0.35 1.19 -0.03
C -2.14 -0.89 -0.10
C 0.43 -0.29 -0.09
H 2.57 -0.16 -0.00
N -2.59 0.24 -0.68
H -3.58 0.42 -0.61
C 1.72 -0.83 -0.08
N 2.01 -2.13 -0.17
O 1.26 1.70 0.79
C 1.30 3.13 0.84
C -0.66 -1.18 -0.16
O -0.40 1.89 -0.68
H 0.34 3.52 1.18
H -1.17 -3.25 -0.24
C -0.35 -2.54 -0.22
H -1.96 0.96 -0.99
C 0.96 -2.96 -0.24
H 1.20 -4.02 -0.31
H 2.09 3.38 1.54

Structure: COC(=O)c1cnccc1C(N)=O